A distorted molecule: calculated positions (Å), displacements from the relaxed shape (Å), forces (kcal/mol/Å, ±0.2) and work on the way back, half of force times distance (kcal/mol); atoms in the order of the SMILES, hydrogens last

# C#CCN(C)C=O

14
positions, displacements, forces, work
C -2.348 0.813 1.262 -0.024 -0.037 -0.026 149.7 -26.9 8.3 1.4
C -1.011 0.593 1.251 0.156 0.067 0.044 -261.1 36.7 -2.0 19.2
C 0.272 -0.081 1.000 0.028 -0.221 -0.082 3.1 560.3 -228.1 52.5
N 0.446 -0.429 -0.207 -0.139 -0.121 0.041 33.9 -71.0 -213.4 2.4
C 0.492 0.555 -1.503 -0.002 -0.087 -0.167 -60.7 160.6 335.0 34.9
C 0.802 -1.784 -0.516 -0.043 -0.166 -0.020 -12.6 140.2 101.0 12.4
O 1.235 -1.846 -1.595 0.162 0.248 -0.008 34.5 -98.4 -85.3 9.1
H -3.460 1.010 1.453 -0.113 -0.116 0.089 57.3 -3.9 -9.1 3.4
H 0.197 -0.647 1.556 -0.268 0.017 -0.227 -3.9 -408.7 395.4 47.8
H 0.839 1.053 1.293 -0.032 0.062 -0.060 8.4 -76.0 -4.4 2.4
H 0.648 0.090 -2.276 -0.158 -0.049 -0.031 51.1 -101.7 -182.5 -1.3
H 1.087 1.513 -0.995 -0.059 0.019 0.147 -6.8 -60.3 -49.3 4.0
H -0.491 1.053 -1.358 0.039 0.055 0.089 3.0 -16.6 -23.9 1.5
H 0.806 -2.216 0.548 -0.034 0.007 0.124 4.0 -34.3 -41.8 2.8

Sum of the work: 192.4 kcal/mol. Energy above the relaxed shape: 190.7 kcal/mol